**Bond strengths (calculated, isolated molecules, 298.15 K, ±0.02 eV)**

NC(=O)c1ccc(F)o1:

bond: radicals formed | bond dissociation enthalpy (eV)
C-N: [NH2] + O=[C]c1ccc(F)o1 | 4.339
C-C: N[C]=O + Fc1cc[c]o1 | 4.822
N-H: [NH]C(=O)c1ccc(F)o1 + [H] | 4.897
C-H: NC(=O)c1[c]cc(F)o1 + [H] | 5.267
C-H: NC(=O)c1c[c]c(F)o1 + [H] | 5.298
C-F: NC(=O)c1cc[c]o1 + [F] | 5.660

NCc1ccc(Br)o1:

C-N: [NH2] + [CH2]c1ccc(Br)o1 | 3.036
C-H: N[CH]c1ccc(Br)o1 + [H] | 3.420
C-Br: NCc1cc[c]o1 + [Br] | 3.730
N-H: [NH]Cc1ccc(Br)o1 + [H] | 4.399
C-C: [CH2]N + Brc1cc[c]o1 | 4.578
C-H: NCc1[c]cc(Br)o1 + [H] | 5.195
C-H: NCc1c[c]c(Br)o1 + [H] | 5.242

NCc1ccc(C(=O)O)o1:

C-N: [NH2] + [CH2]c1ccc(C(=O)O)o1 | 3.031
C-H: N[CH]c1ccc(C(=O)O)o1 + [H] | 3.441
N-H: [NH]Cc1ccc(C(=O)O)o1 + [H] | 4.373
C-C: [CH2]N + O=C(O)c1cc[c]o1 | 4.565
C-O: NCc1ccc([C]=O)o1 + [OH] | 4.702
O-H: NCc1ccc(C([O])=O)o1 + [H] | 4.787
C-C: NCc1cc[c]o1 + O=[C]O | 4.908
C-H: NCc1[c]cc(C(=O)O)o1 + [H] | 5.211
C-H: NCc1c[c]c(C(=O)O)o1 + [H] | 5.227